## Conformers (computed, isolated molecules, atoms numbered as in the SMILES, hydrogens last, machine-learned potential, ±0.1 kcal/mol)

### CC(=O)[C@@H]1C[C@H]1CN

{"conformer": "1", "shape": "C1-C2-C4-C5 -146°; C5-C6-C7-N8 -83°; C6-C7-N8-H18 53°", "energy_above_the_lowest_kcal_per_mol": 0.00}
{"conformer": "2", "shape": "C1-C2-C4-C5 -153°; C5-C6-C7-N8 146°; C6-C7-N8-H18 178°", "energy_above_the_lowest_kcal_per_mol": 0.23}
{"conformer": "3", "shape": "C1-C2-C4-C5 -145°; C5-C6-C7-N8 29°; C6-C7-N8-H18 163°", "energy_above_the_lowest_kcal_per_mol": 0.25}
{"conformer": "4", "shape": "C1-C2-C4-C5 -146°; C5-C6-C7-N8 -80°; C6-C7-N8-H18 -175°", "energy_above_the_lowest_kcal_per_mol": 0.99}
{"conformer": "5", "shape": "C1-C2-C4-C5 -154°; C5-C6-C7-N8 31°; C6-C7-N8-H18 60°", "energy_above_the_lowest_kcal_per_mol": 1.13}

19
CC(=O)[C@@H]1C[C@H]1CN conformer 1, 0.00 kcal/mol
C -1.220 1.568 2.342
C -0.732 0.294 1.706
O -0.482 -0.698 2.360
C -0.574 0.309 0.229
C -0.869 -0.985 -0.507
C 0.538 -0.532 -0.361
C 1.282 -0.014 -1.564
N 1.882 -1.043 -2.408
H -1.275 1.449 3.419
H -2.204 1.820 1.944
H -0.551 2.390 2.088
H -0.813 1.233 -0.278
H -1.206 -1.802 0.112
H -1.335 -0.889 -1.477
H 1.124 -1.062 0.380
H 2.075 0.664 -1.248
H 0.596 0.571 -2.180
H 1.178 -1.723 -2.668
H 2.586 -1.550 -1.888

19
CC(=O)[C@@H]1C[C@H]1CN conformer 2, 0.23 kcal/mol
C -0.922 2.573 0.705
C -0.920 1.108 1.047
O -1.072 0.710 2.185
C -0.700 0.168 -0.080
C -1.289 -1.221 0.041
C 0.176 -1.034 0.196
C 1.119 -1.481 -0.881
N 2.268 -0.579 -0.960
H -1.077 3.165 1.600
H -1.708 2.780 -0.023
H 0.028 2.837 0.238
H -0.615 0.599 -1.067
H -1.867 -1.404 0.934
H -1.651 -1.675 -0.870
H 0.546 -1.082 1.213
H 0.600 -1.450 -1.841
H 1.395 -2.526 -0.698
H 2.922 -0.905 -1.660
H 2.767 -0.582 -0.080

19
CC(=O)[C@@H]1C[C@H]1CN conformer 3, 0.25 kcal/mol
C -1.032 0.873 2.632
C 0.046 0.996 1.587
O 0.865 1.893 1.614
C 0.058 -0.040 0.526
C 1.416 -0.470 -0.000
C 0.539 0.383 -0.843
C -0.146 -0.149 -2.078
N -0.420 -1.581 -1.977
H -0.940 -0.089 3.138
H -2.013 0.890 2.154
H -0.952 1.682 3.350
H -0.706 -0.802 0.553
H 2.268 0.002 0.465
H 1.510 -1.518 -0.240
H 0.830 1.424 -0.892
H 0.467 0.109 -2.948
H -1.100 0.365 -2.198
H -1.105 -1.853 -2.667
H 0.415 -2.115 -2.177

19
CC(=O)[C@@H]1C[C@H]1CN conformer 4, 0.99 kcal/mol
C 1.252 -0.666 2.738
C 1.098 -0.908 1.260
O 1.922 -1.532 0.622
C -0.119 -0.348 0.618
C -0.727 -1.150 -0.518
C 0.005 0.102 -0.822
C -0.748 1.323 -1.261
N -1.079 1.226 -2.683
H 0.413 -1.117 3.271
H 1.226 0.404 2.944
H 2.185 -1.093 3.089
H -0.794 0.208 1.254
H -0.236 -2.085 -0.737
H -1.803 -1.134 -0.607
H 1.001 -0.026 -1.229
H -0.161 2.215 -1.010
H -1.684 1.384 -0.703
H -1.518 2.080 -3.001
H -0.232 1.118 -3.226

### C[Si](C)(C)Cc1cccc([C@@H]2CO2)c1

{"conformer": "1", "shape": "C1-Si2-C5-C6 178°; Si2-C5-C6-C7 90°; C9-C10-C11-C12 -130°", "energy_above_the_lowest_kcal_per_mol": 0.00}
{"conformer": "2", "shape": "C1-Si2-C5-C6 -63°; Si2-C5-C6-C7 -90°; C9-C10-C11-C12 -132°", "energy_above_the_lowest_kcal_per_mol": 0.05}
{"conformer": "3", "shape": "C1-Si2-C5-C6 -180°; Si2-C5-C6-C7 89°; C9-C10-C11-C12 49°", "energy_above_the_lowest_kcal_per_mol": 0.20}
{"conformer": "4", "shape": "C1-Si2-C5-C6 -62°; Si2-C5-C6-C7 -92°; C9-C10-C11-C12 48°", "energy_above_the_lowest_kcal_per_mol": 0.25}

### COC(=O)/C=C/[C@@H]1C[C@H]1[N+](=O)[O-]

{"conformer": "1", "shape": "C1-O2-C3-O4 0°; O2-C3-C5-C6 -1°; C5-C6-C7-C8 -148°; C8-C9-N10-O11 32°", "energy_above_the_lowest_kcal_per_mol": 0.00}
{"conformer": "2", "shape": "C1-O2-C3-O4 0°; O2-C3-C5-C6 178°; C5-C6-C7-C8 -19°; C8-C9-N10-O11 -148°", "energy_above_the_lowest_kcal_per_mol": 0.31}
{"conformer": "3", "shape": "C1-O2-C3-O4 0°; O2-C3-C5-C6 -179°; C5-C6-C7-C8 -11°; C8-C9-N10-O11 -147°", "energy_above_the_lowest_kcal_per_mol": 0.32}
{"conformer": "4", "shape": "C1-O2-C3-O4 0°; O2-C3-C5-C6 -178°; C5-C6-C7-C8 88°; C8-C9-N10-O11 32°", "energy_above_the_lowest_kcal_per_mol": 0.67}
{"conformer": "5", "shape": "C1-O2-C3-O4 0°; O2-C3-C5-C6 0°; C5-C6-C7-C8 -16°; C8-C9-N10-O11 -148°", "energy_above_the_lowest_kcal_per_mol": 0.85}

### O=C(N[C@@H]1CC[C@@H]2NCC[C@@H]21)c1cccs1

{"conformer": "1", "shape": "O1-C2-N3-C4 3°; C2-N3-C4-C5 -175°; O1-C2-C12-C13 170°", "energy_above_the_lowest_kcal_per_mol": 0.00}
{"conformer": "2", "shape": "O1-C2-N3-C4 3°; C2-N3-C4-C5 -173°; O1-C2-C12-C13 -178°", "energy_above_the_lowest_kcal_per_mol": 0.03}
{"conformer": "3", "shape": "O1-C2-N3-C4 -4°; C2-N3-C4-C5 -87°; O1-C2-C12-C13 -176°", "energy_above_the_lowest_kcal_per_mol": 0.89}
{"conformer": "4", "shape": "O1-C2-N3-C4 5°; C2-N3-C4-C5 -169°; O1-C2-C12-C13 0°", "energy_above_the_lowest_kcal_per_mol": 1.44}
{"conformer": "5", "shape": "O1-C2-N3-C4 -3°; C2-N3-C4-C5 -81°; O1-C2-C12-C13 -174°", "energy_above_the_lowest_kcal_per_mol": 1.61}

### O=C(N[C@@H]1CC[C@@H]2NCC[C@H]21)c1cccs1

{"conformer": "1", "shape": "O1-C2-N3-C4 4°; C2-N3-C4-C5 -165°; O1-C2-C12-C13 170°", "energy_above_the_lowest_kcal_per_mol": 0.00}
{"conformer": "2", "shape": "O1-C2-N3-C4 -5°; C2-N3-C4-C5 -75°; O1-C2-C12-C13 -170°", "energy_above_the_lowest_kcal_per_mol": 0.31}
{"conformer": "3", "shape": "O1-C2-N3-C4 3°; C2-N3-C4-C5 -165°; O1-C2-C12-C13 168°", "energy_above_the_lowest_kcal_per_mol": 0.75}
{"conformer": "4", "shape": "O1-C2-N3-C4 -2°; C2-N3-C4-C5 -77°; O1-C2-C12-C13 4°", "energy_above_the_lowest_kcal_per_mol": 0.95}

### O=C(N[C@@H]1CC[C@H]2NCC[C@@H]21)c1cccs1

{"conformer": "1", "shape": "O1-C2-N3-C4 4°; C2-N3-C4-C5 -166°; O1-C2-C12-C13 170°", "energy_above_the_lowest_kcal_per_mol": 0.00}
{"conformer": "2", "shape": "O1-C2-N3-C4 0°; C2-N3-C4-C5 -162°; O1-C2-C12-C13 -171°", "energy_above_the_lowest_kcal_per_mol": 0.03}
{"conformer": "3", "shape": "O1-C2-N3-C4 1°; C2-N3-C4-C5 -161°; O1-C2-C12-C13 -8°", "energy_above_the_lowest_kcal_per_mol": 0.67}
{"conformer": "4", "shape": "O1-C2-N3-C4 -2°; C2-N3-C4-C5 -82°; O1-C2-C12-C13 -176°", "energy_above_the_lowest_kcal_per_mol": 1.02}